# Calculated isomers (gas phase, 298.15 K)

## C7H12O2 (±0.8 kJ/mol)

isomer: relative enthalpy (kJ/mol)
CO[C@@H]1CCC[C@@H]1C=O: 3
CO[C@@H]1CCC[C@H]1C=O: 0

## C6H11NO3 (±0.8 kJ/mol)

COC(=O)[C@@H]1N[C@@H]1CCO: 12
COC(=O)[C@@H]1N[C@H]1CCO: 0

## C18H27N5O (±1.4 kJ/mol)

CN[C@@H]1CN(CCCc2cc3nnccc3o2)C[C@@H]2CNCC[C@@H]21: 8
CN[C@@H]1CN(CCCc2cc3nnccc3o2)C[C@@H]2CNCC[C@H]21: 0
CN[C@@H]1CN(CCCc2cc3nnccc3o2)C[C@H]2CNCC[C@H]21: 5
CN[C@@H]1CN(CCCc2cc3nnccc3o2)C[C@H]2CNCC[C@@H]21: 22

## C14H13N (±1 kJ/mol)

C/C=C/C=C/C=C\c1ccc(C#N)cc1: 10
C/C=C/C=C/C=C/c1ccc(C#N)cc1: 0
C/C=C/C=C\C=C/c1ccc(C#N)cc1: 17
C/C=C/C=C\C=C\c1ccc(C#N)cc1: 6

## C8H16NO2P (±0.9 kJ/mol)

CC(=O)N[C@@H]1COC[C@H]1P(C)C: 0
CC(=O)N[C@@H]1COC[C@@H]1P(C)C: 3

## C11H10N2O2 (±1 kJ/mol)

O=[N+]([O-])/C=C/C=C\C=C/c1ccncc1: 23
O=[N+]([O-])/C=C/C=C/C=C/c1ccncc1: 0
O=[N+]([O-])/C=C/C=C\C=C\c1ccncc1: 6
O=[N+]([O-])/C=C/C=C/C=C\c1ccncc1: 11

## C8H12O3 (±0.9 kJ/mol)

C=C[C@@H](C=O)OC/C=C/CO: 0
C=C[C@@H](C=O)OC/C=C\CO: 0

## C14H18O (±3 kJ/mol)

COC/C=C/[C@@H]1C[C@@H]1c1ccc(C)cc1: 194
C=CO[C@@H](/C=C/CC)c1ccc(C)cc1: 147
CCc1cc2ccc(C(C)(C)C)cc2o1: 0
CO[C@@H]1CCC=C[C@@H]1Cc1ccccc1: 88